Enthalpies of homolysis of CS(=O)C(O)S (computed, gas phase, 298.15 K, some bonds left out, ±1.8 kJ/mol)

bond: radicals formed | enthalpy of homolysis (kJ/mol)
C-S: C[S]=O + O[CH]S | 205.3
C-S: methyl radical, [CH3] + O=[S]C(O)S | 237.8
C-S: CS(=O)[CH]O + sulfanyl radical, [SH] | 290.4
S-H: CS(=O)C(O)[S] + hydrogen atom, [H] | 363.5
C-O: CS(=O)[CH]S + hydroxyl radical, [OH] | 364.7
C-H: CS(=O)[C](O)S + hydrogen atom, [H] | 378.2
C-H: [CH2]S(=O)C(O)S + hydrogen atom, [H] | 426.3